Relaxed molecules, calculated positions (Å). Atoms in the order of the SMILES, hydrogens last

15
C7H5F3
C -2.927 -1.966 0.147
C -1.579 -1.567 -0.239
C -0.465 -1.237 -0.558
C 0.890 -0.836 -0.942
C 1.285 0.442 -0.344
C 1.618 1.487 0.148
C 2.015 2.745 0.770
F 2.873 2.543 1.772
F 0.962 3.396 1.268
F 2.610 3.559 -0.106
H -3.668 -1.334 -0.338
H -3.119 -2.999 -0.139
H -3.059 -1.881 1.223
H 1.604 -1.600 -0.633
H 0.963 -0.754 -2.026

Bonds of each atom but hydrogen, with their lengths:
C1: C2 1.458, H11 1.088, H12 1.089, H13 1.087
C2: C1 1.458, C3 1.205
C3: C2 1.205, C4 1.464
C4: C3 1.464, C5 1.465, H14 1.090, H15 1.090
C5: C4 1.465, C6 1.202
C6: C5 1.202, C7 1.458
C7: C6 1.458, F8 1.335, F9 1.334, F10 1.336
F8: C7 1.335
F9: C7 1.334
F10: C7 1.336

Triple bonds: C2#C3, C5#C6

SMILES: CC#CCC#CC(F)(F)F


23
C8H14O
C -2.876 1.081 -0.318
C -1.644 1.192 -0.815
C -1.073 2.469 -1.351
C -0.725 0.029 -0.864
O -1.180 -1.204 -0.307
C -0.103 -0.525 0.345
C 1.233 -1.209 0.328
C 1.227 -2.394 1.285
C 2.330 -0.211 0.678
H -3.535 1.937 -0.272
H -3.237 0.130 0.047
H -0.172 2.751 -0.802
H -0.788 2.359 -2.399
H -1.790 3.283 -1.274
H -0.169 -0.090 -1.792
H -0.393 -0.071 1.291
H 1.391 -1.580 -0.688
H 1.081 -2.054 2.313
H 2.172 -2.934 1.241
H 0.422 -3.085 1.038
H 2.355 0.616 -0.032
H 3.307 -0.693 0.674
H 2.167 0.204 1.675

Bonds of each atom but hydrogen, with their lengths:
C1: C2 1.333, H10 1.081, H11 1.081
C2: C1 1.333, C3 1.498, C4 1.483
C3: C2 1.498, H12 1.092, H13 1.092, H14 1.087
C4: C2 1.483, O5 1.427, C6 1.468, H15 1.088
O5: C4 1.427, C6 1.430
C6: C4 1.468, O5 1.430, C7 1.501, H16 1.089
C7: C6 1.501, C8 1.523, C9 1.524, H17 1.093
C8: C7 1.523, H18 1.093, H19 1.089, H20 1.089
C9: C7 1.524, H21 1.090, H22 1.089, H23 1.092

Double bond: C1=C2

SMILES: C=C(C)[C@@H]1O[C@H]1C(C)C


34
C13H19NO
C -0.831 0.282 -5.729
O -0.942 1.196 -4.656
C -0.639 0.723 -3.416
C -0.773 1.635 -2.367
C -0.490 1.249 -1.071
C -0.066 -0.052 -0.773
C 0.236 -0.473 0.643
C 1.381 0.340 1.256
C 1.683 -0.114 2.680
C 0.449 -0.026 3.564
N 0.768 -0.542 4.894
C -0.683 -0.844 2.963
C -1.001 -0.395 1.542
C 0.061 -0.944 -1.829
C -0.220 -0.575 -3.147
H -1.117 0.831 -6.620
H -1.502 -0.568 -5.594
H 0.193 -0.079 -5.837
H -1.100 2.640 -2.596
H -0.601 1.974 -0.274
H 0.557 -1.521 0.613
H 1.103 1.398 1.259
H 2.270 0.250 0.630
H 2.025 -1.153 2.680
H 2.489 0.489 3.106
H 0.127 1.027 3.590
H 1.502 0.009 5.319
H -0.039 -0.471 5.501
H -1.572 -0.765 3.593
H -0.381 -1.895 2.967
H -1.364 0.637 1.555
H -1.800 -1.004 1.118
H 0.387 -1.957 -1.630
H -0.107 -1.303 -3.935

Bonds of each atom but hydrogen, with their lengths:
C1: O2 1.414, H16 1.085, H17 1.091, H18 1.091
O2: C1 1.414, C3 1.361
C3: O2 1.361, C4 1.396, C15 1.390
C4: C3 1.396, C5 1.382, H19 1.081
C5: C4 1.382, C6 1.400, H20 1.083
C6: C5 1.400, C7 1.508, C14 1.388
C7: C6 1.508, C8 1.532, C13 1.531, H21 1.096
C8: C7 1.532, C9 1.525, H22 1.094, H23 1.091
C9: C8 1.525, C10 1.521, H24 1.094, H25 1.093
C10: C9 1.521, N11 1.462, C12 1.520, H26 1.101
N11: C10 1.462, H27 1.011, H28 1.012
C12: C10 1.520, C13 1.524, H29 1.092, H30 1.094
C13: C7 1.531, C12 1.524, H31 1.094, H32 1.090
C14: C6 1.388, C15 1.397, H33 1.083
C15: C3 1.390, C14 1.397, H34 1.079

Aromatic bonds: C3:C4, C3:C15, C4:C5, C5:C6, C6:C14, C14:C15

SMILES: COc1ccc([C@H]2CC[C@H](N)CC2)cc1


13
C3H6BrNO2
C -0.966 -1.003 -1.282
O -0.830 -0.284 -0.064
C 0.436 0.198 0.158
C 0.392 1.319 1.169
Br -0.395 2.909 0.399
N 1.406 -0.821 0.742
O 0.916 -1.907 0.897
H -0.695 -0.367 -2.127
H -0.352 -1.903 -1.283
H -2.011 -1.281 -1.360
H 0.937 0.524 -0.761
H -0.227 1.034 2.014
H 1.391 1.584 1.497

Bonds of each atom but hydrogen, with their lengths:
C1: O2 1.421, H8 1.092, H9 1.089, H10 1.084
O2: C1 1.421, C3 1.373
C3: O2 1.373, C4 1.510, N6 1.523, H11 1.096
C4: C3 1.510, Br5 1.934, H12 1.086, H13 1.084
Br5: C4 1.934
N6: C3 1.523, O7 1.201
O7: N6 1.201

Double bond: N6=O7

SMILES: CO[C@@H](CBr)N=O


20
C6H9NO3S
C -0.392 0.087 2.875
O -0.268 -0.095 1.480
C 0.260 1.047 0.847
C 0.229 0.782 -0.645
C -1.215 0.576 -1.083
O -2.115 1.370 -0.995
N -1.320 -0.704 -1.591
C -0.147 -1.430 -1.567
O -0.022 -2.576 -1.915
C 0.947 -0.510 -1.049
S 2.140 -0.183 -2.375
H 0.578 0.301 3.330
H -0.783 -0.839 3.285
H -1.079 0.905 3.101
H 1.288 1.231 1.179
H -0.347 1.930 1.070
H 0.619 1.657 -1.168
H -2.193 -1.090 -1.915
H 1.440 -0.989 -0.208
H 2.379 -1.470 -2.656

Bonds of each atom but hydrogen, with their lengths:
C1: O2 1.412, H12 1.093, H13 1.086, H14 1.092
O2: C1 1.412, C3 1.408
C3: O2 1.408, C4 1.516, H15 1.096, H16 1.094
C4: C3 1.516, C5 1.523, C10 1.532, H17 1.091
C5: C4 1.523, O6 1.203, N7 1.381
O6: C5 1.203
N7: C5 1.381, C8 1.380, H18 1.008
C8: N7 1.380, O9 1.204, C10 1.520
O9: C8 1.204
C10: C4 1.532, C8 1.520, S11 1.813, H19 1.086
S11: C10 1.813, H20 1.339

Double bonds: C5=O6, C8=O9

SMILES: COC[C@@H]1C(=O)NC(=O)[C@H]1S


21
C10H10S
C 4.794 1.023 1.300
C 3.766 0.767 0.719
C 2.554 0.468 0.051
C 2.354 0.266 -1.291
C 1.001 -0.015 -1.602
C 0.180 -0.028 -0.506
C -1.282 -0.288 -0.462
C -2.238 0.721 0.226
C -3.101 -0.476 0.674
C -1.858 -1.372 0.485
S 1.075 0.310 0.928
H 5.701 1.247 1.803
H 3.154 0.319 -2.012
H 0.637 -0.205 -2.601
H -1.625 -0.476 -1.480
H -1.744 1.190 1.077
H -2.688 1.492 -0.395
H -3.555 -0.436 1.660
H -3.866 -0.707 -0.064
H -1.987 -2.374 0.085
H -1.270 -1.425 1.402

Bonds of each atom but hydrogen, with their lengths:
C1: C2 1.208, H12 1.061
C2: C1 1.208, C3 1.416
C3: C2 1.416, C4 1.372, S11 1.727
C4: C3 1.372, C5 1.416, H13 1.078
C5: C4 1.416, C6 1.369, H14 1.080
C6: C5 1.369, C7 1.486, S11 1.724
C7: C6 1.486, C8 1.551, C10 1.550, H15 1.091
C8: C7 1.551, C9 1.542, H16 1.090, H17 1.087
C9: C8 1.542, C10 1.544, H18 1.086, H19 1.088
C10: C7 1.550, C9 1.544, H20 1.087, H21 1.091
S11: C3 1.727, C6 1.724

Triple bond: C1#C2
Aromatic bonds: C3:C4, C3:S11, C4:C5, C5:C6, C6:S11

SMILES: C#Cc1ccc(C2CCC2)s1